Conformers, computed (isolated molecules, atoms numbered as in the SMILES, hydrogens last, ±0.4 kJ/mol):

CO[C@@H]1[C@@H]2SCCC[C@H]2SC[C@@H]1S(=O)(=O)C1CCCC1

conformer: shape | energy above the lowest (kJ/mol)
1: C1-O2-C3-C4 -116°; C11-C12-S13-O14 -162°; C12-S13-C16-C17 -171°; O2 on C3 axial; S5 on C4 equatorial; C8 on C9 equatorial; S13 on C12 equatorial; C3 on C4 equatorial; S10 on C9 equatorial | 0.0
2: C1-O2-C3-C4 -111°; C11-C12-S13-O14 -155°; C12-S13-C16-C17 175°; O2 on C3 axial; S5 on C4 equatorial; C8 on C9 equatorial; S13 on C12 equatorial; C3 on C4 equatorial; S10 on C9 equatorial | 3.1
3: C1-O2-C3-C4 -121°; C11-C12-S13-O14 -69°; C12-S13-C16-C17 -174°; O2 on C3 axial; S5 on C4 equatorial; C8 on C9 equatorial; S13 on C12 equatorial; C3 on C4 equatorial; S10 on C9 equatorial | 4.5
4: C1-O2-C3-C4 -106°; C11-C12-S13-O14 81°; C12-S13-C16-C17 168°; O2 on C3 axial; S5 on C4 equatorial; C8 on C9 equatorial; S13 on C12 equatorial; C3 on C4 equatorial; S10 on C9 equatorial | 4.8
5: C1-O2-C3-C4 -117°; C11-C12-S13-O14 -84°; C12-S13-C16-C17 -46°; O2 on C3 axial; S5 on C4 equatorial; C8 on C9 equatorial; S13 on C12 equatorial; C3 on C4 equatorial; S10 on C9 equatorial | 15.8

CO[C@@H]1[C@@H]2SCCC[C@H]2SC[C@H]1S(=O)(=O)C1CCCC1

1: C1-O2-C3-C4 -145°; C11-C12-S13-O14 -166°; C12-S13-C16-C17 82°; O2 on C3 axial; S5 on C4 equatorial; C8 on C9 equatorial; S13 on C12 axial; C3 on C4 equatorial; S10 on C9 equatorial | 0.0
2: C1-O2-C3-C4 -146°; C11-C12-S13-O14 -35°; C12-S13-C16-C17 70°; O2 on C3 axial; S5 on C4 equatorial; C8 on C9 equatorial; S13 on C12 axial; C3 on C4 equatorial; S10 on C9 equatorial | 0.6
3: C1-O2-C3-C4 -146°; C11-C12-S13-O14 -26°; C12-S13-C16-C17 177°; O2 on C3 axial; S5 on C4 equatorial; C8 on C9 equatorial; S13 on C12 axial; C3 on C4 equatorial; S10 on C9 equatorial | 3.1
4: C1-O2-C3-C4 -142°; C11-C12-S13-O14 154°; C12-S13-C16-C17 165°; O2 on C3 axial; S5 on C4 equatorial; C8 on C9 equatorial; S13 on C12 axial; C3 on C4 equatorial; S10 on C9 equatorial | 6.0
5: C1-O2-C3-C4 -82°; C11-C12-S13-O14 -46°; C12-S13-C16-C17 58° | 8.1

CO[C@@H]1C[C@@](B(O)O)(S(C)(=O)=O)CS1

1: C1-O2-C3-C4 -173°; C4-C5-B6-O7 164°; C5-B6-O7-H21 -4°; C5-B6-O8-H22 -175°; C4-C5-S9-C10 -70°; hydrogen bond O7-H···O11 1.93 Å | 0.0
2: C1-O2-C3-C4 -84°; C4-C5-B6-O7 155°; C5-B6-O7-H21 176°; C5-B6-O8-H22 -6°; C4-C5-S9-C10 -82°; hydrogen bond O8-H···O2 1.73 Å | 6.2
3: C1-O2-C3-C4 -176°; C4-C5-B6-O7 -139°; C5-B6-O7-H21 179°; C5-B6-O8-H22 180°; C4-C5-S9-C10 176° | 14.3
4: C1-O2-C3-C4 -172°; C4-C5-B6-O7 47°; C5-B6-O7-H21 177°; C5-B6-O8-H22 -179°; C4-C5-S9-C10 88° | 29.1

CO[C@@H]1C[C@@](Br)(C#N)[C@@H]([C@@H](O)c2ncon2)[C@@]1(CO)C(F)(F)F

1: C1-O2-C3-C4 -78°; C5-C9-C10-O11 -168°; C9-C10-O11-H32 92°; C9-C10-C12-N13 92°; C9-C17-C18-O19 -61°; hydrogen bond O11-H···N16 2.23 Å; hydrogen bond O19-H···O2 2.08 Å | 0.0
2: C1-O2-C3-C4 -79°; C5-C9-C10-O11 -170°; C9-C10-O11-H32 88°; C9-C10-C12-N13 -81°; C9-C17-C18-O19 174°; hydrogen bond O11-H···N13 2.24 Å; hydrogen bond O19-H···O2 2.02 Å | 5.3
3: C1-O2-C3-C4 -77°; C5-C9-C10-O11 73°; C9-C10-O11-H32 91°; C9-C10-C12-N13 74°; C9-C17-C18-O19 -35°; hydrogen bond O19-H···O2 2.00 Å | 10.3
4: C1-O2-C3-C4 -125°; C5-C9-C10-O11 -171°; C9-C10-O11-H32 -92°; C9-C10-C12-N13 -70°; C9-C17-C18-O19 63°; hydrogen bond O19-H···O11 2.02 Å | 16.4

CO[C@@H]1C[C@@](Br)(C#N)[C@H]([C@@H](O)c2ncon2)[C@]1(CO)C(F)(F)F

1: C1-O2-C3-C4 -75°; C5-C9-C10-O11 55°; C9-C10-O11-H32 -91°; C9-C10-C12-N13 154°; C9-C17-C18-O19 44°; hydrogen bond O19-H···N16 2.06 Å | 0.0
2: C1-O2-C3-C4 -74°; C5-C9-C10-O11 51°; C9-C10-O11-H32 62°; C9-C10-C12-N13 146°; C9-C17-C18-O19 45°; hydrogen bond O19-H···N16 2.05 Å | 4.2
3: C1-O2-C3-C4 -80°; C5-C9-C10-O11 41°; C9-C10-O11-H32 -165°; C9-C10-C12-N13 169°; C9-C17-C18-O19 47° | 11.6
4: C1-O2-C3-C4 -78°; C5-C9-C10-O11 49°; C9-C10-O11-H32 71°; C9-C10-C12-N13 -66°; C9-C17-C18-O19 145° | 15.8
5: C1-O2-C3-C4 -84°; C5-C9-C10-O11 42°; C9-C10-O11-H32 67°; C9-C10-C12-N13 153°; C9-C17-C18-O19 171° | 19.0

CO[C@@H]1C[C@H](Br)NC[C@@H]1C#N

1: C1-O2-C3-C4 -70°; O2 on C3 axial; Br6 on C5 axial; C10 on C9 equatorial | 0.0
2: C1-O2-C3-C4 -173°; O2 on C3 equatorial; Br6 on C5 equatorial; C10 on C9 axial | 20.1
3: C1-O2-C3-C4 -68°; O2 on C3 equatorial; Br6 on C5 equatorial; C10 on C9 axial | 21.3
4: C1-O2-C3-C4 -71°; O2 on C3 axial; Br6 on C5 axial; C10 on C9 equatorial | 25.4
5: C1-O2-C3-C4 38°; O2 on C3 equatorial; Br6 on C5 equatorial; C10 on C9 axial | 28.5